**Computed bonds broken and formed (gas phase, 298.15 K, bond dissociation enthalpies in kJ/mol, machine-learned potential, ±3 kJ/mol)**

C=CCC(=O)Nc1cccc(C(C)=O)c1 + ammonia, N -> C=CN + CC(=O)Nc1cccc(C(C)=O)c1; broken C-C in C=CCC(=O)Nc1cccc(C(C)=O)c1 407, N-H in ammonia, N 449; formed C-N in C=CN 427, C-H in CC(=O)Nc1cccc(C(C)=O)c1 410; ΔH 856 - 837 = 19 kJ/mol

C=CCC(=O)Nc1cccc(C(N)=O)c1 + methane, C -> CCC(=O)Nc1cccc(C(N)=O)c1 + ethylene, C=C; broken C-C in C=CCC(=O)Nc1cccc(C(N)=O)c1 407, C-H in methane, C 438; formed C-C in CCC(=O)Nc1cccc(C(N)=O)c1 360, C-H in ethylene, C=C 462; ΔH 845 - 822 = 23 kJ/mol

C=CCC(=O)Nc1cccc(C=O)c1 + chloromethane, CCl -> CC(=O)Nc1cccc(C=O)c1 + C=CCCl; broken C-C in C=CCC(=O)Nc1cccc(C=O)c1 308, C-Cl in chloromethane, CCl 350; formed C-C in CC(=O)Nc1cccc(C=O)c1 370, C-Cl in C=CCCl 290; ΔH 658 - 660 = -2 kJ/mol